# Vibrations (calculated, isolated molecules, harmonic)

## CC#CC[C@H](Cl)C=O, C6H7ClO

Vibrational wavenumbers, cm⁻¹: 8, 50, 61, 92, 207, 235, 266, 316, 321, 375, 436, 534, 739, 808, 871, 990, 1056, 1058, 1075, 1109, 1171, 1216, 1230, 1323, 1357, 1410, 1420, 1485, 1492, 1492, 1790, 2322, 2944, 3052, 3053, 3102, 3129, 3129, 3141
Zero-point energy: 3.091 eV
Entropy at 298.15 K (vibrations below 60 cm^-1 counted as 60): 414.0 J/(mol K)
Rotational constants (GHz): 3.173, 0.824, 0.678

## CC(=O)[C@H](C=O)CBr, C5H7BrO2

Vibrational wavenumbers, cm⁻¹: 60, 68, 98, 140, 147, 197, 255, 280, 384, 520, 572, 589, 690, 798, 847, 950, 984, 1032, 1057, 1124, 1172, 1197, 1248, 1269, 1349, 1401, 1418, 1475, 1483, 1488, 1761, 1785, 2946, 3045, 3083, 3119, 3119, 3169, 3187
Zero-point energy: 3.069 eV
Entropy at 298.15 K (vibrations below 60 cm^-1 counted as 60): 412.6 J/(mol K)
Rotational constants (GHz): 2.485, 0.707, 0.592

## CC(=O)[C@H](C=O)CC(F)F, C6H8F2O2

Vibrational wavenumbers, cm⁻¹: 29, 52, 70, 95, 111, 151, 205, 261, 315, 335, 439, 486, 508, 571, 598, 695, 780, 851, 946, 971, 992, 1049, 1092, 1122, 1132, 1157, 1202, 1252, 1270, 1348, 1364, 1396, 1410, 1430, 1443, 1474, 1477, 1487, 1773, 1783, 2934, 3030, 3051, 3060, 3124, 3127, 3142, 3170
Zero-point energy: 3.705 eV
Entropy at 298.15 K (vibrations below 60 cm^-1 counted as 60): 437.3 J/(mol K)
Rotational constants (GHz): 2.068, 0.792, 0.694